Electron affinities of radicals (calculated, isolated molecules, 298.15 K, ±0.6 kcal/mol):

radical	anion	electron affinity (kcal/mol)
[C]#CC=C=CC(F)(F)F	[C-]#CC=C=CC(F)(F)F	81.9
CN(C)c1cccc(C(=O)[CH]C(C)(C)C)c1	CN(C)c1cccc(C(=O)[CH-]C(C)(C)C)c1	47.1
COP(=O)(OC)OC(C)CC[O]	COP(=O)(OC)OC(C)CC[O-]	54.1
CN(C)c1cnc(C(=O)[N]c2ccncc2N(C)C)[nH]1	CN(C)c1cnc(C(=O)[N-]c2ccncc2N(C)C)[nH]1	68.4
CN(C)C1=CN=C(C(=O)Nc2ccncc2N(C)C)[N]1	CN(C)c1cnc(C(=O)Nc2ccncc2N(C)C)[n-]1	62.2